Geometry, calculated (isolated molecules, Å, at the energy minimum)

34
C14H18O2
O -1.6588 -2.8146 -1.3968
H -1.2512 -0.5370 -1.0230
H 3.0125 0.4380 -2.6680
H 1.2790 0.9982 1.9150
H 0.0297 -1.0905 1.6848
C -1.8077 1.7822 -0.1203
O -2.2968 -1.6111 0.3966
H 4.1608 2.6242 -2.4491
H -2.5016 1.6955 2.3885
C 2.6431 1.7254 0.4295
C 1.6568 -0.2962 -1.1811
C 2.6370 0.5637 -1.6605
H -2.1018 2.7409 0.2846
C 4.2320 2.4946 -1.3707
H -1.5225 1.7450 -1.1625
C -2.1616 0.7056 2.0934
H -1.3167 0.4323 2.7279
C -2.3679 -2.6674 -0.4336
H 3.0203 2.5163 1.0654
H 5.2179 2.0830 -1.1513
C -1.7800 0.6897 0.6437
C 0.0578 -1.0618 0.5951
C 3.1476 1.5870 -0.8620
H -2.9560 -0.0131 2.2908
C -3.4429 -3.6174 0.0041
C -1.3054 -0.6109 0.0618
H 4.1730 3.4762 -0.9038
H 0.2300 -2.0764 0.2363
H -3.4935 -4.4479 -0.6904
C 1.1562 -0.1573 0.1132
C 1.6605 0.8669 0.9101
H -4.3976 -3.0975 0.0409
H -3.2249 -3.9795 1.0067
H 1.2726 -1.0859 -1.8155

Structure: C=C(C)[C@@H](Cc1ccc(C)cc1)OC(C)=O